**Calculated bonds broken and formed (gas phase, 298.15 K, bond dissociation enthalpies in kcal/mol, ±0.5 kcal/mol)**

C#CCC1CCOC1=O + bromine, BrBr → O=C1OCCC1Br + C#CCBr
Broken: C-C in C#CCC1CCOC1=O 74.3, Br-Br in bromine, BrBr 46.0
Formed: C-Br in O=C1OCCC1Br 62.7, C-Br in C#CCBr 56.5
ΔH = 120.3 - 119.2 = 1.1 kcal/mol

COc1ccnc(N(C)C)n1 + hydrogen bromide, Br → COc1ccnc(Br)n1 + dimethylamine, CNC
Broken: C-N in COc1ccnc(N(C)C)n1 102.7, Br-H in hydrogen bromide, Br 87.2
Formed: C-Br in COc1ccnc(Br)n1 77.8, N-H in dimethylamine, CNC 93.8
ΔH = 189.9 - 171.6 = 18.3 kcal/mol

C=CC=C=O + ammonia, N → NC=C=O + ethylene, C=C
Broken: C-C in C=CC=C=O 106.8, N-H in ammonia, N 107.2
Formed: C-N in NC=C=O 83.6, C-H in ethylene, C=C 110.5
ΔH = 214.0 - 194.1 = 19.9 kcal/mol